Tautomeric equilibria (calculated, gas phase, 298.15 K, machine-learned potential, ±1.5 kJ/mol):

{"tautomer_a": "CS(=O)(=O)CC=C=O", "tautomer_b": "CS(=O)(=O)CC#CO", "delta_h_a_to_b_kj_per_mol": 128.8, "delta_g_a_to_b_kj_per_mol": 125.6, "b_at_equilibrium": "<1"}